# Geometry and vibrations (calculated, gas phase, Å, at the energy minimum)

## CO/C=C/C=C\C=C\C(F)F, C8H10F2O

Harmonic vibrations (cm^-1): 34, 56, 62, 100, 162, 168, 180, 261, 267, 308, 320, 400, 420, 481, 538, 590, 623, 694, 778, 840, 864, 946, 979, 982, 1007, 1037, 1077, 1098, 1167, 1180, 1184, 1212, 1248, 1261, 1285, 1301, 1342, 1365, 1370, 1407, 1462, 1479, 1504, 1515, 1634, 1689, 1704, 3026, 3096, 3096, 3152, 3157, 3167, 3177, 3180, 3195, 3214
Zero-point energy: 436.9 kJ/mol
Entropy at 298.15 K (vibrations below 60 cm^-1 counted as 60): 455.4 J/(mol K)
Rotational constants (GHz): 2.315, 0.314, 0.291

21
C8H10F2O
C 3.3021 -1.5117 -0.7083
O 3.5985 -0.9931 0.5769
C 2.6001 -0.3380 1.1946
C 1.3532 -0.1182 0.7410
C 0.4071 0.6137 1.5545
C -0.8714 0.9106 1.2382
C -1.5363 0.5435 0.0062
C -2.8073 0.8589 -0.2758
C -3.4436 0.4609 -1.5526
F -3.8795 1.5585 -2.2343
F -4.5502 -0.3012 -1.3202
H 4.2065 -1.9987 -1.0544
H 2.4887 -2.2366 -0.6532
H 3.0280 -0.7084 -1.3937
H 2.9180 0.0229 2.1636
H 1.0498 -0.4840 -0.2282
H 0.7758 0.9529 2.5158
H -1.4604 1.4690 1.9546
H -0.9740 -0.0192 -0.7308
H -3.4260 1.4189 0.4145
H -2.7792 -0.1008 -2.2083

## CCc1cc(OC(C)=O)nc(N)n1, C8H11N3O2

Harmonic vibrations (cm^-1): 23, 35, 68, 88, 93, 131, 192, 212, 261, 295, 298, 348, 356, 418, 489, 528, 547, 554, 590, 624, 640, 711, 763, 799, 808, 833, 906, 948, 995, 1011, 1031, 1057, 1069, 1091, 1121, 1130, 1189, 1237, 1255, 1298, 1340, 1401, 1408, 1415, 1481, 1482, 1487, 1488, 1491, 1505, 1518, 1615, 1637, 1656, 1833, 3044, 3058, 3067, 3104, 3123, 3135, 3145, 3184, 3232, 3611, 3741
Zero-point energy: 503.9 kJ/mol
Entropy at 298.15 K (vibrations below 60 cm^-1 counted as 60): 477.9 J/(mol K)
Rotational constants (GHz): 1.389, 0.485, 0.393

24
C8H11N3O2
C 0.9320 -3.5200 0.9336
C 1.4007 -2.4934 -0.0959
C 0.8412 -1.1357 0.2031
C -0.1901 -0.5865 -0.5507
C -0.6264 0.6622 -0.1469
O -1.6810 1.2525 -0.8157
C -1.3561 2.2884 -1.6502
C -2.5979 2.9593 -2.1460
O -0.2287 2.5817 -1.9206
N -0.1437 1.3264 0.8772
C 0.8471 0.7045 1.5353
N 1.3460 1.3504 2.6249
N 1.3662 -0.4925 1.2494
H 1.3735 -4.4945 0.7327
H 1.2228 -3.2068 1.9343
H -0.1521 -3.6250 0.9097
H 2.4880 -2.4239 -0.0745
H 1.1009 -2.7975 -1.0984
H -0.6184 -1.0871 -1.4037
H -3.0048 3.5692 -1.3410
H -3.3466 2.2198 -2.4163
H -2.3529 3.5899 -2.9928
H 1.1473 2.3312 2.6896
H 2.2330 1.0275 2.9630

## C[S@](=O)CC(=O)C[C@H](O)CC#N, C7H11NO3S

Harmonic vibrations (cm^-1): 40, 50, 77, 118, 130, 143, 173, 209, 227, 262, 310, 353, 365, 377, 386, 426, 486, 532, 579, 622, 692, 726, 751, 836, 854, 872, 932, 958, 966, 995, 1008, 1056, 1071, 1118, 1147, 1168, 1210, 1262, 1279, 1302, 1316, 1343, 1388, 1404, 1441, 1458, 1463, 1472, 1480, 1486, 1756, 2298, 3052, 3057, 3067, 3071, 3074, 3122, 3123, 3143, 3154, 3179, 3573
Zero-point energy: 472.5 kJ/mol
Entropy at 298.15 K (vibrations below 60 cm^-1 counted as 60): 475.9 J/(mol K)
Rotational constants (GHz): 1.347, 0.539, 0.498

23
C7H11NO3S
C -0.1376 -2.2476 -2.2364
S 0.8835 -0.7843 -2.1434
O 1.6756 -0.9199 -0.8817
C -0.3927 0.4640 -1.8101
C -1.0322 0.3074 -0.4346
O -1.6969 -0.6738 -0.1827
C -0.8173 1.4052 0.5756
C 0.5325 1.3149 1.3091
O 1.6269 1.4831 0.4437
C 0.6792 0.0177 2.1153
C -0.3477 -0.0956 3.1476
N -1.1715 -0.1392 3.9576
H -0.6924 -2.3642 -1.3106
H -0.8104 -2.1537 -3.0871
H 0.5533 -3.0720 -2.3947
H -1.1508 0.3603 -2.5871
H 0.1156 1.4203 -1.9115
H -1.6266 1.3443 1.3023
H -0.8499 2.3738 0.0760
H 0.5620 2.1535 2.0052
H 1.8087 0.6352 0.0024
H 0.6292 -0.8486 1.4552
H 1.6594 0.0193 2.5898